**Enthalpies of homolysis of CCOc1oncc1F, computed (gas phase, 298.15 K, ±0.5 kcal/mol)**

bond,radicals formed,enthalpy of homolysis (kcal/mol)
C-F,CCOc1[c]cno1 + [F],123.9
C-H,CCOc1on[c]c1F + [H],117.3
C-O,CC[O] + Fc1[c]onc1,109.1
C-H,[CH2]COc1oncc1F + [H],103.2
C-H,C[CH]Oc1oncc1F + [H],98.0
C-C,[CH3] + [CH2]Oc1oncc1F,91.0
C-O,[CH2]C + [O]c1oncc1F,54.1